Calculated geometry of NC[C@@H]1[C@@H]2[C@@H](Cc3ccccc3)[C@H]12, C12H15N (isolated molecules, Å, at the energy minimum)

Rotational constants (GHz): 2.075, 0.377, 0.371

28
NC[C@@H]1[C@@H]2[C@@H](Cc3ccccc3)[C@H]12 C12H15N
N 4.1045 -0.3198 1.6196
C 3.5499 0.2712 0.4034
C 2.1386 0.7203 0.6844
C 0.9934 -0.2424 0.7447
C 0.9205 -0.6541 -0.6896
C -0.3884 -1.1674 -1.2678
C -1.6207 -0.4728 -0.7568
C -2.1079 0.6698 -1.3913
C -3.2283 1.3341 -0.9048
C -3.8815 0.8612 0.2283
C -3.4106 -0.2815 0.8652
C -2.2894 -0.9416 0.3736
C 1.0756 0.7950 -0.3582
H 3.5474 -1.1229 1.8830
H 5.0461 -0.6511 1.4608
H 3.5667 -0.4006 -0.4599
H 4.1508 1.1436 0.1428
H 2.0922 1.5007 1.4376
H 0.2053 -0.2828 1.4759
H 1.7790 -1.1699 -1.1105
H -0.3411 -1.0668 -2.3537
H -0.4588 -2.2355 -1.0536
H -1.6044 1.0387 -2.2763
H -3.5923 2.2173 -1.4109
H -4.7533 1.3749 0.6074
H -3.9171 -0.6612 1.7415
H -1.9290 -1.8338 0.8706
H 0.3527 1.5776 -0.5057